## Tautomers, calculated (isolated molecules, 298.15 K, ±0.5 kcal/mol)

tautomer A              tautomer B              ΔH (A to B) (kcal/mol)  ΔG (A to B) (kcal/mol)
CC(=O)C1CCC(=C(O)O)CC1  CC(=O)C1CCC(C(=O)O)CC1  -25.7                   -25.3
CC(O)=C1CCC(C(=O)O)CC1  CC(=O)C1CCC(C(=O)O)CC1  -11.4                   -11.7
C=C(O)C1CCC(=C(O)O)CC1  CC(=O)C1CCC(C(=O)O)CC1  -37.2                   -37.2
CC(O)=C1CCC(=C(O)O)CC1  CC(=O)C1CCC(C(=O)O)CC1  -37.4                   -36.9